Computed conformers of CNc1cn(CO)c(C#N)c1C[C@@H]1CC[C@H]2CCCCS[C@H]2CC1 (isolated molecules, atoms numbered as in the SMILES, hydrogens last, from a machine-learned potential, ±0.004 eV)

| conformer | shape | energy above the lowest (eV) |
| --- | --- | --- |
| 1 | C1-N2-C3-C4 10°; C4-N5-C6-O7 84°; N5-C6-O7-H32 73°; C8-C11-C12-C13 -102°; C11-C12-C13-C14 -169° | 0.000 |
| 2 | C1-N2-C3-C4 14°; C4-N5-C6-O7 83°; N5-C6-O7-H32 73°; C8-C11-C12-C13 81°; C11-C12-C13-C14 -169° | 0.031 |
| 3 | C1-N2-C3-C4 104°; C4-N5-C6-O7 92°; N5-C6-O7-H32 77°; C8-C11-C12-C13 106°; C11-C12-C13-C14 -60° | 0.095 |
| 4 | C1-N2-C3-C4 12°; C4-N5-C6-O7 -84°; N5-C6-O7-H32 -74°; C8-C11-C12-C13 -103°; C11-C12-C13-C14 -173° | 0.201 |
| 5 | C1-N2-C3-C4 -12°; C4-N5-C6-O7 83°; N5-C6-O7-H32 74°; C8-C11-C12-C13 -74°; C11-C12-C13-C14 -49° | 0.210 |